Geometry and vibrations of CC(C)(C)[C@H]1CCN(Cc2ccccc2)C1, C15H23N, computed (isolated molecules, Å, at the energy minimum):

Harmonic vibrations (cm^-1): 23, 36, 44, 79, 102, 178, 199, 228, 233, 259, 266, 295, 309, 323, 351, 355, 387, 396, 411, 453, 480, 494, 593, 614, 628, 679, 711, 736, 759, 833, 859, 862, 876, 912, 931, 946, 951, 961, 964, 989, 992, 1005, 1009, 1018, 1024, 1038, 1039, 1049, 1092, 1100, 1122, 1168, 1172, 1184, 1192, 1194, 1235, 1237, 1245, 1259, 1265, 1291, 1297, 1322, 1323, 1338, 1345, 1362, 1374, 1391, 1401, 1406, 1410, 1432, 1482, 1486, 1487, 1490, 1495, 1499, 1506, 1514, 1518, 1522, 1529, 1532, 1634, 1654, 2910, 2918, 2925, 3022, 3025, 3030, 3035, 3049, 3068, 3084, 3094, 3094, 3098, 3102, 3107, 3109, 3113, 3120, 3171, 3179, 3188, 3196, 3206
Zero-point energy: 9.561 eV
Entropy at 298.15 K (vibrations below 60 cm^-1 counted as 60): 519.1 J/(mol K)
Rotational constants (GHz): 0.934, 0.306, 0.267

39
CC(C)(C)[C@H]1CCN(Cc2ccccc2)C1
C -1.879 -0.188 1.441
C -2.424 0.322 0.107
C -2.842 -0.875 -0.748
C -3.660 1.184 0.361
C -1.380 1.150 -0.668
C -0.962 2.474 0.016
C 0.552 2.509 -0.137
N 0.903 1.103 -0.016
C 2.287 0.813 -0.329
C 2.616 -0.635 -0.074
C 3.208 -1.423 -1.055
C 3.501 -2.763 -0.811
C 3.196 -3.326 0.421
C 2.599 -2.545 1.408
C 2.312 -1.209 1.162
C -0.038 0.429 -0.901
H -0.990 -0.804 1.302
H -1.615 0.629 2.111
H -2.637 -0.796 1.938
H -3.619 -1.450 -0.244
H -2.005 -1.546 -0.940
H -3.239 -0.544 -1.710
H -4.433 0.599 0.862
H -4.075 1.555 -0.579
H -3.430 2.042 0.992
H -1.828 1.378 -1.638
H -1.211 2.453 1.076
H -1.449 3.342 -0.424
H 1.059 3.101 0.626
H 0.835 2.906 -1.127
H 2.915 1.450 0.298
H 2.518 1.059 -1.380
H 3.436 -0.988 -2.020
H 3.958 -3.363 -1.585
H 3.417 -4.367 0.614
H 2.360 -2.979 2.368
H 1.834 -0.601 1.918
H -0.066 -0.637 -0.684
H 0.276 0.543 -1.952